## Heats of reaction (computed, isolated molecules, 298.15 K, machine-learned potential, ±0.03 eV)

reaction	heat of reaction (eV)	ΔG (eV)
C#CCCC(=N)C#CC + chlorine, ClCl ⇌ C#CCC(Cl)C(=N)C#CC + hydrogen chloride, Cl	-1.232	-1.188
CC(=O)OCC(=O)NO + methane, C ⇌ ethyl acetate, CCOC(C)=O + O=CNO	0.286	0.169
C=CC1=NOCC1 + water, O ⇌ CC(O)C1=NOCC1	-0.367	0.103
CCNc1nnsn1 + chlorine, ClCl ⇌ ClCCNc1nnsn1 + hydrogen chloride, Cl	-1.219	-1.185